# Proton affinities (calculated, isolated molecules, 298.15 K, from a machine-learned potential, ±0.5 kcal/mol)

## NNc1ccc2c(C(O)C34CCCSC3CC4)cccc2c1

ion formed: atom, proton affinity (kcal/mol)
N[NH2+]c1ccc2c(C(O)C34CCCSC3CC4)cccc2c1: N, 215.5
NNc1ccc2c(C(O)C34CCC[SH+]C3CC4)cccc2c1: S, 214.4
[NH3+]Nc1ccc2c(C(O)C34CCCSC3CC4)cccc2c1: N, 212.3
NNc1ccc2c(C([OH2+])C34CCCSC3CC4)cccc2c1: O, 209.8

## COC(=O)CC(=O)C=CCC#N

COC(=O)CC(=[OH+])C=CCC#N: O, 210.6
COC(=[OH+])CC(=O)C=CCC#N: O, 210.5
COC(=O)CC(=O)C=CCC#[NH+]: N, 189.2

## O=C(O)Cc1cccc(Br)c1

OC(=[OH+])Cc1cccc(Br)c1: O, 195.5

## CC(=O)Oc1nccc(C(C)C)n1

CC(=O)Oc1nccc(C(C)C)[nH+]1: N, 223.6
CC(=O)Oc1nc(C(C)C)cc[nH+]1: N, 223.3

## CN=C(C)[Si](C)(C)C

C[NH+]=C(C)[Si](C)(C)C: N, 236.7

## NNc1ncnc(C(F)(F)F)n1

NNc1nc[nH+]c(C(F)(F)F)n1: N, 210.9
NNc1nc(C(F)(F)F)nc[nH+]1: N, 209.9
NNc1ncnc(C(F)(F)F)[nH+]1: N, 209.6
[NH3+]Nc1ncnc(C(F)(F)F)n1: N, 197.6
N[NH2+]c1ncnc(C(F)(F)F)n1: N, 186.6

## CC#CCC(Cl)CO

CC#CCC(Cl)C[OH2+]: O, 196.5

## C=CC=C(C#CC)C=O

C=CC=C(C#CC)C=[OH+]: O, 208.1

## CC(=O)Oc1nccc(C(C)(C)C)n1

CC(=O)Oc1nccc(C(C)(C)C)[nH+]1: N, 224.5
CC(=O)Oc1nc(C(C)(C)C)cc[nH+]1: N, 223.8